**Bond dissociation enthalpies (computed, isolated molecules, 298.15 K, from a machine-learned potential, ±0.5 kcal/mol)**

**N#CCCCCBr**

| bond | radicals formed | bond dissociation enthalpy (kcal/mol) |
| --- | --- | --- |
| C-C | [C]#N + [CH2]CCCBr | 121.4 |
| C-H | N#CC[CH]CCBr + hydrogen atom, [H] | 100.5 |
| C-H | N#CCCC[CH]Br + hydrogen atom, [H] | 98.4 |
| C-H | N#CCC[CH]CBr + hydrogen atom, [H] | 96.9 |
| C-H | N#C[CH]CCCBr + hydrogen atom, [H] | 92.8 |
| C-C | [CH2]CCC#N + [CH2]Br | 90.4 |
| C-C | [CH2]CC#N + [CH2]CBr | 89.0 |
| C-C | [CH2]C#N + [CH2]CCBr | 83.9 |
| C-Br | [CH2]CCCC#N + bromine atom, [Br] | 71.3 |

**CCCNS(=O)(=O)c1cccc(NC(C)=O)c1**

| bond | radicals formed | bond dissociation enthalpy (kcal/mol) |
| --- | --- | --- |
| C-H | CCCNS(=O)(=O)c1[c]ccc(NC(C)=O)c1 + hydrogen atom, [H] | 114.7 |
| C-H | CCCNS(=O)(=O)c1[c]c(NC(C)=O)ccc1 + hydrogen atom, [H] | 114.7 |
| C-H | CCCNS(=O)(=O)c1cc[c]c(NC(C)=O)c1 + hydrogen atom, [H] | 113.5 |
| C-H | CCCNS(=O)(=O)c1c[c]cc(NC(C)=O)c1 + hydrogen atom, [H] | 113.0 |
| C-N | CCCNS(=O)(=O)c1c[c]ccc1 + CC([NH])=O | 110.3 |
| C-H | [CH2]CCNS(=O)(=O)c1cccc(NC(C)=O)c1 + hydrogen atom, [H] | 100.9 |
| N-H | CCC[N]S(=O)(=O)c1cccc(NC(C)=O)c1 + hydrogen atom, [H] | 100.5 |
| C-H | C[CH]CNS(=O)(=O)c1cccc(NC(C)=O)c1 + hydrogen atom, [H] | 99.2 |
| C-H | [CH2]C(=O)Nc1cccc(S(=O)(=O)NCCC)c1 + hydrogen atom, [H] | 98.0 |
| N-H | CCCNS(=O)(=O)c1cccc([N]C(C)=O)c1 + hydrogen atom, [H] | 97.2 |
| C-H | CC[CH]NS(=O)(=O)c1cccc(NC(C)=O)c1 + hydrogen atom, [H] | 94.6 |
| C-C | methyl radical, [CH3] + [CH2]CNS(=O)(=O)c1cccc(NC(C)=O)c1 | 90.2 |
| C-N | [CH2]CC + CC(=O)Nc1cccc(S([NH])(=O)=O)c1 | 89.9 |
| C-C | CCCNS(=O)(=O)c1cccc(N[C]=O)c1 + methyl radical, [CH3] | 88.5 |
| C-S | CCCN[S](=O)=O + CC(=O)Nc1c[c]ccc1 | 85.3 |
| C-C | ethyl radical, [CH2]C + [CH2]NS(=O)(=O)c1cccc(NC(C)=O)c1 | 84.8 |
| C-N | CCCNS(=O)(=O)c1cccc([NH])c1 + acetyl radical, C[C]=O | 84.2 |
| N-S | CCC[NH] + CC(=O)Nc1cccc([S](=O)=O)c1 | 74.4 |

**OCCC1CSCO1**

| bond | radicals formed | bond dissociation enthalpy (kcal/mol) |
| --- | --- | --- |
| O-H | [O]CCC1CSCO1 + hydrogen atom, [H] | 105.9 |
| C-H | OC[CH]C1CSCO1 + hydrogen atom, [H] | 101.2 |
| C-O | hydroxyl radical, [OH] + [CH2]CC1CSCO1 | 95.6 |
| C-H | OCC[C]1CSCO1 + hydrogen atom, [H] | 95.0 |
| C-H | O[CH]CC1CSCO1 + hydrogen atom, [H] | 93.7 |
| C-H | OCCC1[CH]SCO1 + hydrogen atom, [H] | 92.6 |
| C-H | OCCC1CS[CH]O1 + hydrogen atom, [H] | 91.3 |
| C-C | [CH2]O + [CH2]C1CSCO1 | 89.0 |
| C-C | [CH2]CO + [CH]1CSCO1 | 88.7 |